# Tautomers (calculated, gas phase, 298.15 K, from a machine-learned potential, ±0.5 kcal/mol)

tautomer A                    tautomer B                    ΔH (A to B) (kcal/mol)  ΔG (A to B) (kcal/mol)
CC(C)C(O)C(=O)OC=[N+]([O-])O  CC(C)C(O)C(=O)OC[N+](=O)[O-]  -16.9                   -16.4
CC(C)C(=O)C(O)OC=[N+]([O-])O  CC(C)C(O)C(=O)OC[N+](=O)[O-]  -26.3                   -25.7
CC(C)=C(O)C(O)OC=[N+]([O-])O  CC(C)C(O)C(=O)OC[N+](=O)[O-]  -32.6                   -32.0
CC(C)C(O)=C(O)OC=[N+]([O-])O  CC(C)C(O)C(=O)OC[N+](=O)[O-]  -37.1                   -36.8
N#CC=C(O)c1ccc(C#N)cc1        N#CCC(=O)c1ccc(C#N)cc1        -2.3                    -2.6
N#CC(S)C=CO                   N#CC(S)CC=O                   -8.5                    -8.4
Cc1ccc(C=C(O)c2cccs2)cc1      Cc1ccc(CC(=O)c2cccs2)cc1      -8.3                    -8.3
N=C(O)c1ccc2ccccc2n1          NC(=O)c1ccc2ccccc2n1          -11.1                   -11.8
C=C(O)c1cccc(CC)c1            CCc1cccc(C(C)=O)c1            -12.5                   -12.8